**Tautomers (computed, isolated molecules, 298.15 K, from a machine-learned potential, ±0.8 kcal/mol)**

tautomer A: tautomer B, ΔH (A to B) (kcal/mol), ΔG (A to B) (kcal/mol)
O=C1C(Cc2ccccc2)CCC1c1ccco1: OC1=C(c2ccco2)CCC1Cc1ccccc1, 2.2, 2.1
O=C1C(Cc2ccccc2)CCC1c1ccco1: OC1=C(Cc2ccccc2)CCC1c1ccco1, 9.1, 8.2